## Conformers of N#CC/C=C/C(=O)Cc1ccccc1 (computed, isolated molecules, atoms numbered as in the SMILES, hydrogens last, from a machine-learned potential, ±0.4 kJ/mol)

conformer: shape | relative energy (kJ/mol)
1: C2-C3-C4-C5 -2°; C4-C5-C6-O7 1°; C5-C6-C8-C9 -67°; C6-C8-C9-C10 -64° | 0.0
2: C2-C3-C4-C5 1°; C4-C5-C6-O7 -176°; C5-C6-C8-C9 -74°; C6-C8-C9-C10 -47° | 4.4
3: C2-C3-C4-C5 1°; C4-C5-C6-O7 2°; C5-C6-C8-C9 175°; C6-C8-C9-C10 73° | 5.1
4: C2-C3-C4-C5 -123°; C4-C5-C6-O7 5°; C5-C6-C8-C9 -61°; C6-C8-C9-C10 -64° | 6.3
5: C2-C3-C4-C5 -128°; C4-C5-C6-O7 179°; C5-C6-C8-C9 -75°; C6-C8-C9-C10 -53° | 6.6